Conformers of COC(=O)[C@H]1CN[C@H](NC[C@]23CCC[C@H]2C[C@@H](O)C3)C1 (calculated, gas phase, atoms numbered as in the SMILES, hydrogens last, machine-learned potential, ±0.4 kJ/mol)

conformer	shape	energy above the lowest (kJ/mol)
1	C1-O2-C3-O4 1°; O2-C3-C5-C6 85°; N7-C8-N9-C10 60°; C8-N9-C10-C11 173°; N9-C10-C11-C12 54°	0.0
2	C1-O2-C3-O4 1°; O2-C3-C5-C6 80°; N7-C8-N9-C10 78°; C8-N9-C10-C11 -171°; N9-C10-C11-C12 -68°	0.5
3	C1-O2-C3-O4 1°; O2-C3-C5-C6 80°; N7-C8-N9-C10 167°; C8-N9-C10-C11 178°; N9-C10-C11-C12 59°	1.3
4	C1-O2-C3-O4 0°; O2-C3-C5-C6 -61°; N7-C8-N9-C10 166°; C8-N9-C10-C11 -176°; N9-C10-C11-C12 -180°	3.0
5	C1-O2-C3-O4 1°; O2-C3-C5-C6 83°; N7-C8-N9-C10 67°; C8-N9-C10-C11 59°; N9-C10-C11-C12 46°	3.6